# Enthalpies of isomers, calculated (gas phase, 298.15 K, ±2 kJ/mol)

## C9H8O2

isomer: ΔH relative to the lowest isomer listed (kJ/mol)
C#CC[C@@H]1C(=O)OC[C@H]1C#C: 334.4
OC1=C[C@@H]1Oc1ccccc1: 300.3
C#CCOc1cccc(O)c1: 243.6
C=C/C=C/C(=O)c1ccco1: 184.7
O=C/C=C/C=C/c1ccco1: 179.7
C=C(C)C1=CC(=O)C=CC1=O: 148.1
O=C/C=C/Oc1ccccc1: 129.1
COc1ccc2ccoc2c1: 96.4
O=CC(=O)Cc1ccccc1: 76.9
O=C1OC[C@@H]1c1ccccc1: 60.8
O=CCC(=O)c1ccccc1: 56.4
O=C(O)/C=C/c1ccccc1: 0.0

## C8H9NO3

CCc1cccc(O[N+](=O)[O-])c1: 432.6
CO[C@@H](c1ccccc1)[N+](=O)[O-]: 361.2
O=[N+]([O-])CCc1cccc(O)c1: 304.5
CN(Oc1ccccc1)C(=O)O: 174.4
Cc1ccc(N(O)C(=O)O)cc1: 141.3
O=C(CO)[C@@H](O)c1ccncc1: 114.6
O=C(CO)Nc1cccc(O)c1: 32.0
NCOC(=O)c1cccc(O)c1: 25.2
O=C(NCO)c1cccc(O)c1: 18.5
COc1ccc(NC(=O)O)cc1: 17.2
Nc1cccc(C(=O)OCO)c1: 13.4
O=C(NC(O)O)c1ccccc1: 0.0